**Geometry of COC(=O)c1ccc(C)cc1C[C@H]1C[C@](O)(C(=O)OC)[C@@H]1SC, C17H22O5S, computed (gas phase, Å, at the energy minimum)**

45
COC(=O)c1ccc(C)cc1C[C@H]1C[C@](O)(C(=O)OC)[C@@H]1SC
H -1.662 1.476 4.080
C 0.355 1.318 -0.086
C -0.694 2.445 -0.091
H -2.801 2.596 3.279
C -0.121 -2.887 0.186
H -1.238 3.199 3.868
C -1.174 2.916 1.263
H -1.099 -0.089 0.715
H 3.802 1.360 -2.180
H -1.539 -1.382 -1.371
O 3.670 -0.511 -1.289
H -1.195 -2.937 0.323
H -3.869 2.719 -2.135
C 1.785 -1.821 -0.806
C 2.606 -2.733 -0.136
H -0.896 -4.606 2.062
C 0.392 -1.890 -0.645
H -1.634 1.555 -1.806
C 0.686 -3.813 0.841
C -1.695 1.424 -0.724
H 3.676 -2.663 -0.262
H -0.232 -0.518 -2.182
O 1.935 -0.331 -2.690
H -0.043 -5.811 1.103
H 4.459 0.022 -3.135
C 4.353 0.424 -2.131
H 5.323 0.572 -1.671
C 0.083 -4.898 1.686
H -5.110 2.842 -0.875
O -1.567 4.045 1.445
C -4.040 2.801 -1.064
H 2.719 -4.423 1.172
H 0.951 1.410 -0.992
O -0.376 3.558 -0.872
S -3.409 1.343 -0.211
C -0.777 0.275 -0.262
C -0.577 -0.888 -1.220
C -1.756 2.345 3.441
C 2.427 -0.820 -1.701
H -3.574 3.705 -0.679
C 2.066 -3.721 0.671
H -0.780 4.321 -0.439
O -1.151 1.970 2.195
H 0.722 -5.135 2.535
H 0.997 1.234 0.787

Rotational constants (GHz): 0.323, 0.151, 0.128